Conformers of c1ccc(CN2CC2)cc1 (computed, gas phase, atoms numbered as in the SMILES, hydrogens last, machine-learned potential, ±0.1 kcal/mol)

conformer: shape | ΔE (kcal/mol)
1: C3-C4-C5-N6 42°; C4-C5-N6-C7 154° | 0.00
2: C3-C4-C5-N6 -48°; C4-C5-N6-C7 -85° | 0.01
3: C3-C4-C5-N6 107°; C4-C5-N6-C7 -26° | 4.38